Reaction enthalpies from bond strengths, computed (gas phase, 298.15 K, bond dissociation enthalpies in kJ/mol, ±2 kJ/mol)

COC1COOC1 + CCl (chloromethane) → CCOC1COOC1 + Cl (hydrogen chloride); broken C-H in COC1COOC1 402.4, C-Cl in CCl (chloromethane) 349.7; formed C-C in CCOC1COOC1 365.7, H-Cl in Cl (hydrogen chloride) 431.1; ΔH 752.1 - 796.8 = -44.7 kJ/mol

COCC1COOC1 + N (ammonia) → COCN + C1COOC1; broken C-C in COCC1COOC1 364.2, N-H in N (ammonia) 448.6; formed C-N in COCN 367.7, C-H in C1COOC1 418.9; ΔH 812.8 - 786.6 = 26.2 kJ/mol